**Reaction enthalpies from bond strengths, calculated (gas phase, 298.15 K, bond dissociation enthalpies in kJ/mol, ±2 kJ/mol)**

OCCC1CCC1Cc1ccccc1 + chloromethane, CCl -> toluene, Cc1ccccc1 + OCCC1CCC1CCl: ΔH -4.9 kJ/mol
  broken: C-C in OCCC1CCC1Cc1ccccc1 428.9, C-Cl in chloromethane, CCl 349.7
  formed: C-C in toluene, Cc1ccccc1 431.1, C-Cl in OCCC1CCC1CCl 352.4

OCCC1CCC1[SiH3] + water, O -> hydrogen peroxide, OO + CCC1CCC1[SiH3]: ΔH 258.3 kJ/mol
  broken: O-C in OCCC1CCC1[SiH3] 396.4, O-H in water, O 496.4
  formed: O-O in hydrogen peroxide, OO 209.5, C-H in CCC1CCC1[SiH3] 425.0